## Computed electron affinities of radicals (gas phase, 298.15 K, ±0.4 kcal/mol)

{"radical": "O=C1OC[C]1O", "anion": "O=C1OC[C-]1O", "electron_affinity_kcal_per_mol": 33.5}
{"radical": "[O]C1COC1=O", "anion": "O=C1OCC1[O-]", "electron_affinity_kcal_per_mol": 63.7}